Molecules relaxed and distorted: calculated positions (Å); atoms in the order of the SMILES, hydrogens last

C=C(/C=C/C#CC)B(O)O

1.08 eV higher:
atom  x (Å)  y (Å)  z (Å)
C1    0.75   -1.95  2.32
C2    -0.02  -1.45  1.23
C3    0.39   -0.21  0.68
C4    -0.10  0.14   -0.60
C5    0.25   1.45   -1.17
C6    0.51   2.56   -1.60
C7    0.95   3.77   -2.22
B8    -1.25  -2.28  0.76
O9    -1.36  -3.66  0.74
O10   -2.41  -1.74  0.47
H11   0.42   -2.82  2.82
H12   1.54   -1.37  2.70
H13   1.11   0.36   1.09
H14   -0.87  -0.39  -1.02
H15   1.45   3.62   -3.16
H16   1.60   4.38   -1.67
H17   0.07   4.41   -2.49
H18   -0.43  -4.00  0.82
H19   -2.44  -0.70  0.48

Relaxed:
atom  x (Å)  y (Å)  z (Å)
C1    0.71   -1.93  2.28
C2    -0.02  -1.49  1.23
C3    0.35   -0.22  0.60
C4    -0.16  0.23   -0.56
C5    0.23   1.47   -1.15
C6    0.54   2.51   -1.67
C7    0.92   3.78   -2.29
B8    -1.29  -2.31  0.79
O9    -1.29  -3.67  0.75
O10   -2.47  -1.71  0.46
H11   0.47   -2.84  2.80
H12   1.56   -1.36  2.66
H13   1.10   0.38   1.10
H14   -0.89  -0.36  -1.10
H15   1.43   3.61   -3.24
H16   1.59   4.34   -1.64
H17   0.04   4.39   -2.48
H18   -0.42  -4.04  0.92
H19   -2.43  -0.76  0.55

C=C[C@H](OC/C=C\C1CC1)c1ccc(Cl)cc1

2.10 eV higher:
atom  x (Å)  y (Å)  z (Å)
C1    -0.81  -1.05  1.85
C2    -1.38  -0.11  1.01
C3    -0.85  0.32   -0.29
O4    -0.42  1.69   -0.25
C5    0.75   1.97   0.48
C6    1.98   1.35   -0.11
C7    2.76   0.44   0.62
C8    2.67   -0.10  1.90
C9    3.10   -1.51  2.10
C10   3.85   -0.32  2.63
C11   -1.80  0.08   -1.39
C12   -2.37  1.20   -2.16
C13   -3.28  0.87   -3.08
C14   -3.64  -0.45  -3.43
Cl15  -4.79  -0.66  -4.68
C16   -3.08  -1.47  -2.70
C17   -2.22  -1.26  -1.72
H18   -1.27  -1.31  2.72
H19   0.03   -1.56  1.43
H20   -2.23  0.43   1.39
H21   0.03   -0.37  -0.42
H22   0.55   1.62   1.61
H23   0.83   3.00   0.55
H24   2.22   1.63   -1.09
H25   3.67   0.07   -0.02
H26   1.77   0.26   2.49
H27   2.47   -2.10  2.84
H28   3.56   -2.06  1.28
H29   4.88   -0.09  2.21
H30   3.96   -0.28  3.73
H31   -2.06  2.15   -1.85
H32   -3.76  1.70   -3.66
H33   -3.44  -2.46  -2.89
H34   -1.76  -2.01  -1.13

Relaxed:
atom  x (Å)  y (Å)  z (Å)
C1    -0.85  -1.04  1.81
C2    -1.36  -0.08  1.05
C3    -0.78  0.31   -0.29
O4    -0.41  1.68   -0.31
C5    0.73   1.96   0.50
C6    1.98   1.35   -0.07
C7    2.79   0.49   0.54
C8    2.65   -0.07  1.90
C9    3.11   -1.49  2.13
C10   3.91   -0.34  2.69
C11   -1.79  0.08   -1.39
C12   -2.35  1.14   -2.10
C13   -3.29  0.90   -3.10
C14   -3.66  -0.40  -3.39
Cl15  -4.82  -0.71  -4.64
C16   -3.12  -1.47  -2.69
C17   -2.19  -1.22  -1.69
H18   -1.29  -1.31  2.76
H19   0.04   -1.59  1.50
H20   -2.23  0.48   1.36
H21   0.10   -0.32  -0.48
H22   0.56   1.63   1.53
H23   0.81   3.05   0.50
H24   2.21   1.66   -1.08
H25   3.66   0.13   0.00
H26   1.79   0.25   2.47
H27   2.54   -2.09  2.82
H28   3.52   -2.02  1.29
H29   4.85   -0.11  2.22
H30   3.87   -0.17  3.75
H31   -2.05  2.15   -1.87
H32   -3.73  1.72   -3.66
H33   -3.42  -2.48  -2.93
H34   -1.76  -2.05  -1.14

NCC(=O)CC(=O)c1ccccc1

0.29 eV higher:
atom  x (Å)  y (Å)  z (Å)
N1    1.83   -0.87  3.56
C2    1.88   -1.33  2.19
C3    1.77   -0.25  1.13
O4    1.80   0.93   1.40
C5    1.61   -0.74  -0.30
C6    0.15   -1.10  -0.56
O7    -0.23  -2.23  -0.34
C8    -0.78  -0.04  -1.04
C9    -0.43  1.31   -1.03
C10   -1.33  2.35   -1.47
C11   -2.59  1.87   -1.93
C12   -2.94  0.52   -1.95
C13   -2.04  -0.43  -1.50
H14   0.89   -0.56  3.78
H15   2.42   -0.06  3.66
H16   2.82   -1.85  2.00
H17   1.10   -2.07  2.00
H18   2.18   -1.66  -0.44
H19   1.96   0.03   -0.98
H20   0.53   1.63   -0.65
H21   -1.08  3.31   -1.44
H22   -3.30  2.61   -2.28
H23   -3.91  0.21   -2.31
H24   -2.29  -1.48  -1.49

Relaxed:
atom  x (Å)  y (Å)  z (Å)
N1    1.83   -0.87  3.56
C2    1.88   -1.33  2.19
C3    1.77   -0.25  1.13
O4    1.80   0.93   1.40
C5    1.61   -0.74  -0.30
C6    0.15   -1.10  -0.56
O7    -0.23  -2.23  -0.34
C8    -0.78  -0.04  -1.04
C9    -0.43  1.31   -1.03
C10   -1.35  2.26   -1.47
C11   -2.59  1.87   -1.93
C12   -2.94  0.52   -1.95
C13   -2.04  -0.43  -1.50
H14   0.89   -0.56  3.78
H15   2.42   -0.06  3.66
H16   2.82   -1.85  2.00
H17   1.10   -2.07  2.00
H18   2.18   -1.66  -0.44
H19   1.96   0.03   -0.98
H20   0.53   1.63   -0.65
H21   -1.08  3.31   -1.44
H22   -3.30  2.61   -2.28
H23   -3.91  0.21   -2.31
H24   -2.29  -1.48  -1.49

C[S@](=O)C(=S)CS(C)(=O)=O

Relaxed:
atom  x (Å)  y (Å)  z (Å)
C1    1.18   1.81   1.51
S2    -0.22  0.75   1.91
O3    0.26   -0.66  1.87
C4    -1.18  1.05   0.40
S5    -1.76  2.52   0.09
C6    -1.46  -0.18  -0.40
S7    -0.09  -0.58  -1.52
C8    0.57   -2.09  -0.89
O9    -0.67  -0.84  -2.80
O10   0.91   0.44   -1.37
H11   0.81   2.83   1.41
H12   1.86   1.72   2.35
H13   1.63   1.45   0.59
H14   -2.32  -0.03  -1.04
H15   -1.61  -1.05  0.25
H16   -0.19  -2.86  -0.98
H17   0.88   -1.93  0.14
H18   1.41   -2.32  -1.54

0.30 eV higher:
atom  x (Å)  y (Å)  z (Å)
C1    1.16   1.82   1.49
S2    -0.20  0.74   1.89
O3    0.26   -0.64  1.91
C4    -1.17  1.00   0.41
S5    -1.78  2.53   0.07
C6    -1.45  -0.16  -0.40
S7    -0.11  -0.58  -1.53
C8    0.59   -2.09  -0.91
O9    -0.67  -0.81  -2.80
O10   0.90   0.44   -1.38
H11   0.81   2.82   1.42
H12   1.83   1.72   2.33
H13   1.63   1.48   0.58
H14   -2.29  -0.02  -1.03
H15   -1.59  -1.04  0.26
H16   -0.19  -2.88  -0.98
H17   0.88   -1.94  0.18
H18   1.44   -2.34  -1.56

C=CCC[SiH2]C

9.88 eV higher:
atom  x (Å)  y (Å)  z (Å)
C1    -1.58  0.54   2.61
C2    -1.84  0.53   1.46
C3    -0.65  0.95   0.29
C4    -0.49  -0.47  -0.71
Si5   0.96   -0.37  -1.97
C6    2.51   -0.55  -1.04
H7    -0.99  0.43   3.14
H8    -2.68  0.23   3.34
H9    -2.55  0.71   0.79
H10   0.44   0.60   1.19
H11   -0.63  1.80   -0.09
H12   -0.51  -1.38  0.00
H13   -1.54  -0.37  -1.16
H14   0.77   -1.38  -2.90
H15   0.66   0.96   -2.55
H16   2.65   0.47   -0.17
H17   2.55   -1.55  -0.26
H18   3.31   -0.62  -1.71

Relaxed:
atom  x (Å)  y (Å)  z (Å)
C1    -1.67  0.43   2.65
C2    -1.75  0.63   1.34
C3    -0.58  0.69   0.41
C4    -0.63  -0.41  -0.66
Si5   0.81   -0.35  -1.85
C6    2.44   -0.59  -0.96
H7    -0.70  0.32   3.14
H8    -2.55  0.38   3.28
H9    -2.73  0.73   0.88
H10   0.34   0.62   0.99
H11   -0.57  1.66   -0.09
H12   -0.65  -1.39  -0.17
H13   -1.56  -0.34  -1.23
H14   0.65   -1.40  -2.88
H15   0.81   0.96   -2.54
H16   2.60   0.20   -0.22
H17   2.45   -1.55  -0.43
H18   3.27   -0.57  -1.66

C=C(CN)CO/C=C\C(=O)O

0.47 eV higher:
atom  x (Å)  y (Å)  z (Å)
C1    1.99   -1.13  2.21
C2    1.54   -0.85  1.03
C3    2.28   -0.02  0.01
N4    1.82   1.42   -0.06
C5    0.19   -1.44  0.55
O6    -0.56  -0.37  -0.02
C7    -1.82  -0.71  -0.40
C8    -2.59  0.07   -1.05
C9    -2.24  1.48   -1.48
O10   -1.17  1.99   -1.25
O11   -3.23  2.12   -2.11
H12   2.98   -0.78  2.52
H13   1.42   -1.69  2.95
H14   3.31   -0.04  0.33
H15   2.18   -0.44  -0.98
H16   1.82   1.79   0.83
H17   0.90   1.42   -0.41
H18   -0.36  -1.86  1.38
H19   0.37   -2.21  -0.22
H20   -2.14  -1.70  -0.16
H21   -3.63  -0.23  -1.36
H22   -2.92  2.99   -2.32

Relaxed:
atom  x (Å)  y (Å)  z (Å)
C1    1.98   -1.12  2.23
C2    1.51   -0.85  1.01
C3    2.26   0.00   0.02
N4    1.83   1.39   -0.07
C5    0.20   -1.43  0.56
O6    -0.58  -0.37  -0.02
C7    -1.80  -0.71  -0.42
C8    -2.62  0.13   -1.08
C9    -2.25  1.49   -1.46
O10   -1.19  2.03   -1.26
O11   -3.26  2.11   -2.10
H12   2.95   -0.77  2.53
H13   1.41   -1.70  2.95
H14   3.32   -0.01  0.29
H15   2.19   -0.44  -0.98
H16   1.83   1.81   0.85
H17   0.88   1.45   -0.41
H18   -0.35  -1.87  1.40
H19   0.36   -2.19  -0.20
H20   -2.13  -1.72  -0.17
H21   -3.61  -0.22  -1.34
H22   -2.93  2.99   -2.32